## Calculated enthalpies of homolysis of NCCC=NCC(=O)O (isolated molecules, 298.15 K, from a machine-learned potential, ±2 kJ/mol)

bond: radicals formed, enthalpy of homolysis (kJ/mol)
C-N: amino radical ([NH2]) + [CH2]CC=NCC(=O)O, 361
C-C: [CH2]N + [CH2]C=NCC(=O)O, 300
C-C: [CH2]CN + [CH]=NCC(=O)O, 389
C-N: [N]=CCCN + [CH2]C(=O)O, 292
C-C: [CH2]N=CCCN + O=[C]O, 333
C-O: NCCC=NC[C]=O + hydroxyl radical ([OH]), 458
N-H: [NH]CCC=NCC(=O)O + hydrogen atom ([H]), 419
C-H: N[CH]CC=NCC(=O)O + hydrogen atom ([H]), 392
C-H: NC[CH]C=NCC(=O)O + hydrogen atom ([H]), 369
C-H: NCC[C]=NCC(=O)O + hydrogen atom ([H]), 406
C-H: NCCC=N[CH]C(=O)O + hydrogen atom ([H]), 351
O-H: NCCC=NCC([O])=O + hydrogen atom ([H]), 462